Calculated conformers (isolated molecules, atoms numbered as in the SMILES, hydrogens last, ±0.004 eV):

C=C[C@H](S/C=C/SC)C(C)(C)C

conformer,shape,relative energy (eV)
1,C1-C2-C3-S4 -112°; C2-C3-S4-C5 67°; C3-S4-C5-C6 143°; C5-C6-S7-C8 143°; C2-C3-C9-C10 65°,0.000
2,C1-C2-C3-S4 -110°; C2-C3-S4-C5 70°; C3-S4-C5-C6 -136°; C5-C6-S7-C8 -142°; C2-C3-C9-C10 -172°,0.013

CCOC(=O)[C@]1(Cl)C[C@H](C)S[C@H]1C=O

conformer,shape,relative energy (eV)
1,C1-C2-O3-C4 180°; C2-O3-C4-O5 -1°; O3-C4-C6-Cl7 -69°; S11-C12-C13-O14 -112°,0.000
2,C1-C2-O3-C4 -81°; C2-O3-C4-O5 -3°; O3-C4-C6-Cl7 -70°; S11-C12-C13-O14 -110°,0.010
3,C1-C2-O3-C4 -179°; C2-O3-C4-O5 2°; O3-C4-C6-Cl7 78°; S11-C12-C13-O14 -109°,0.059
4,C1-C2-O3-C4 -179°; C2-O3-C4-O5 3°; O3-C4-C6-Cl7 75°; S11-C12-C13-O14 -19°,0.073
5,C1-C2-O3-C4 -178°; C2-O3-C4-O5 -2°; O3-C4-C6-Cl7 177°; S11-C12-C13-O14 -135°,0.080

CCOC(=O)[C@]1(Cl)C[C@H](C)S[C@@H]1C=O

conformer,shape,relative energy (eV)
1,C1-C2-O3-C4 83°; C2-O3-C4-O5 3°; O3-C4-C6-Cl7 -79°; S11-C12-C13-O14 -113°,0.000
2,C1-C2-O3-C4 178°; C2-O3-C4-O5 3°; O3-C4-C6-Cl7 -80°; S11-C12-C13-O14 -113°,0.004
3,C1-C2-O3-C4 -83°; C2-O3-C4-O5 0°; O3-C4-C6-Cl7 -81°; S11-C12-C13-O14 -113°,0.010
4,C1-C2-O3-C4 -83°; C2-O3-C4-O5 -4°; O3-C4-C6-Cl7 97°; S11-C12-C13-O14 -110°,0.014
5,C1-C2-O3-C4 -179°; C2-O3-C4-O5 -2°; O3-C4-C6-Cl7 97°; S11-C12-C13-O14 -109°,0.020

CCOC(=O)[C@]1(Cl)C[C@@H](C)S[C@H]1C=O

conformer,shape,relative energy (eV)
1,C1-C2-O3-C4 179°; C2-O3-C4-O5 -1°; O3-C4-C6-Cl7 -74°; S11-C12-C13-O14 -110°,0.000
2,C1-C2-O3-C4 83°; C2-O3-C4-O5 1°; O3-C4-C6-Cl7 -72°; S11-C12-C13-O14 -109°,0.004
3,C1-C2-O3-C4 -82°; C2-O3-C4-O5 -3°; O3-C4-C6-Cl7 -75°; S11-C12-C13-O14 -109°,0.004
4,C1-C2-O3-C4 -82°; C2-O3-C4-O5 0°; O3-C4-C6-Cl7 88°; S11-C12-C13-O14 -108°,0.051
5,C1-C2-O3-C4 179°; C2-O3-C4-O5 1°; O3-C4-C6-Cl7 85°; S11-C12-C13-O14 -108°,0.051

CCOC(=O)[C@]1(Cl)C[C@@H](C)S[C@@H]1C=O

conformer,shape,relative energy (eV)
1,C1-C2-O3-C4 83°; C2-O3-C4-O5 3°; O3-C4-C6-Cl7 -80°; S11-C12-C13-O14 -113°,0.000
2,C1-C2-O3-C4 179°; C2-O3-C4-O5 2°; O3-C4-C6-Cl7 -81°; S11-C12-C13-O14 -113°,0.004
3,C1-C2-O3-C4 -80°; C2-O3-C4-O5 -1°; O3-C4-C6-Cl7 -80°; S11-C12-C13-O14 -112°,0.009
4,C1-C2-O3-C4 -81°; C2-O3-C4-O5 -3°; O3-C4-C6-Cl7 97°; S11-C12-C13-O14 -109°,0.011

CCCOc1cccc(CC)c1

conformer,shape,relative energy (eV)
1,C1-C2-C3-O4 -63°; C2-C3-O4-C5 179°; C3-O4-C5-C6 1°; C8-C9-C10-C11 -89°,0.000
2,C1-C2-C3-O4 63°; C2-C3-O4-C5 -177°; C3-O4-C5-C6 178°; C8-C9-C10-C11 -96°,0.002
3,C1-C2-C3-O4 -63°; C2-C3-O4-C5 179°; C3-O4-C5-C6 180°; C8-C9-C10-C11 -90°,0.002
4,C1-C2-C3-O4 -180°; C2-C3-O4-C5 -180°; C3-O4-C5-C6 -1°; C8-C9-C10-C11 -88°,0.007